## Electron affinities of radicals, computed (gas phase, 298.15 K, ±2 kJ/mol)

radical	anion	electron affinity (kJ/mol)
[O]Cc1cc(-c2ccccc2)[nH]n1	[O-]Cc1cc(-c2ccccc2)[nH]n1	195.6
[O]CC1CC(c2ccccc2)CO1	[O-]CC1CC(c2ccccc2)CO1	228.3
[S]CCC(Cl)Cc1ccccc1	[S-]CCC(Cl)Cc1ccccc1	229.9
[CH2]S(=O)(=O)c1csc([N+](=O)[O-])n1	[CH2-]S(=O)(=O)c1csc([N+](=O)[O-])n1	281.0
OCC1=N[N]C(c2ccccc2)=C1	OCc1cc(-c2ccccc2)[n-]n1	306.2